# Conformers (calculated, gas phase, atoms numbered as in the SMILES, hydrogens last, ±0.1 kcal/mol)

## Cc1cc(C(Cl)(Cl)[C@H]2CCOC2)c(/C=N\O)cc1[C@@H](C)CN

conformer: shape | energy above the lowest (kcal/mol)
1: C3-C4-C5-Cl6 -127°; C4-C5-C8-C9 178°; C4-C13-C14-N15 111°; C14-N15-O16-H35 179°; C17-C18-C19-C20 -39° | 0.00
2: C3-C4-C5-Cl6 -113°; C4-C5-C8-C9 67°; C4-C13-C14-N15 138°; C14-N15-O16-H35 -175°; C17-C18-C19-C20 -52° | 0.81
3: C3-C4-C5-Cl6 162°; C4-C5-C8-C9 -178°; C4-C13-C14-N15 -117°; C14-N15-O16-H35 178°; C17-C18-C19-C20 -53° | 1.87
4: C3-C4-C5-Cl6 18°; C4-C5-C8-C9 58°; C4-C13-C14-N15 131°; C14-N15-O16-H35 -175°; C17-C18-C19-C20 -40° | 1.95

## CP(C)[C@H]1C=C(CC(=O)O)C1

1: C1-P2-C4-C5 -158°; C5-C6-C7-C8 119°; C6-C7-C8-O9 2°; C7-C8-O10-H22 -180° | 0.00
2: C1-P2-C4-C5 -179°; C5-C6-C7-C8 -122°; C6-C7-C8-O9 -4°; C7-C8-O10-H22 180° | 0.05
3: C1-P2-C4-C5 -38°; C5-C6-C7-C8 -122°; C6-C7-C8-O9 -2°; C7-C8-O10-H22 180° | 0.33
4: C1-P2-C4-C5 -38°; C5-C6-C7-C8 114°; C6-C7-C8-O9 -109°; C7-C8-O10-H22 -179° | 0.44
5: C1-P2-C4-C5 80°; C5-C6-C7-C8 122°; C6-C7-C8-O9 64°; C7-C8-O10-H22 178° | 0.62

## OCCC1=C[C@H]2CC[C@@H]1C2

1: H11-O1-C2-C3 46°; O1-C2-C3-C4 -62°; C2-C3-C4-C5 109° | 0.00
2: H11-O1-C2-C3 -40°; O1-C2-C3-C4 62°; C2-C3-C4-C5 -104° | 0.05
3: H11-O1-C2-C3 52°; O1-C2-C3-C4 -66°; C2-C3-C4-C5 -11° | 0.68
4: H11-O1-C2-C3 65°; O1-C2-C3-C4 176°; C2-C3-C4-C5 117° | 1.70
5: H11-O1-C2-C3 179°; O1-C2-C3-C4 177°; C2-C3-C4-C5 116° | 1.71

## C#CC[SiH2]COC

1: C2-C3-Si4-C5 61°; C3-Si4-C5-O6 58°; Si4-C5-O6-C7 -177° | 0.00
2: C2-C3-Si4-C5 -179°; C3-Si4-C5-O6 -54°; Si4-C5-O6-C7 -179° | 0.62
3: C2-C3-Si4-C5 57°; C3-Si4-C5-O6 177°; Si4-C5-O6-C7 178° | 1.00
4: C2-C3-Si4-C5 180°; C3-Si4-C5-O6 -179°; Si4-C5-O6-C7 -180° | 1.66
5: C2-C3-Si4-C5 62°; C3-Si4-C5-O6 60°; Si4-C5-O6-C7 85° | 2.00

## CCOc1ccc2ccc(N)cc2c1

1: C1-C2-O3-C4 180°; C2-O3-C4-C5 -180°; C9-C10-N11-H24 160° | 0.00
2: C1-C2-O3-C4 -80°; C2-O3-C4-C5 179°; C9-C10-N11-H24 -160° | 1.25
3: C1-C2-O3-C4 180°; C2-O3-C4-C5 0°; C9-C10-N11-H24 159° | 1.58
4: C1-C2-O3-C4 -75°; C2-O3-C4-C5 -8°; C9-C10-N11-H24 160° | 2.61

## NC(=O)N1CNCC[C@H]1C(=O)[C@H]1CCN[C@H](OCC[N+](=O)[O-])C1

1: H24-N1-C2-O3 -140°; N1-C2-N4-C5 -166°; C8-C9-C10-O11 115°; C9-C10-C12-C13 134°; N15-C16-O17-C18 64°; C10 on C12 equatorial; O17 on C16 axial | 0.00
2: H24-N1-C2-O3 152°; N1-C2-N4-C5 162°; C8-C9-C10-O11 -76°; C9-C10-C12-C13 173°; N15-C16-O17-C18 173°; C10 on C12 equatorial; O17 on C16 axial | 0.02
3: H24-N1-C2-O3 13°; N1-C2-N4-C5 -15°; C8-C9-C10-O11 -38°; C9-C10-C12-C13 60°; N15-C16-O17-C18 48° | 0.87
4: H24-N1-C2-O3 143°; N1-C2-N4-C5 -21°; C8-C9-C10-O11 85°; C9-C10-C12-C13 149°; N15-C16-O17-C18 62°; C10 on C12 equatorial; O17 on C16 axial | 1.52
5: H24-N1-C2-O3 -10°; N1-C2-N4-C5 -161°; C8-C9-C10-O11 22°; C9-C10-C12-C13 179°; N15-C16-O17-C18 77°; C10 on C12 equatorial; O17 on C16 axial; hydrogen bond N1-H···O11 2.05 Å | 2.25